Calculated bond lengths and angles (isolated molecules, atoms numbered as in the SMILES, hydrogens last):

CC[C@H]1CCC[C@@H](N)C1

| bond | length (Å) |
| --- | --- |
| C1-C2 | 1.523 |
| C2-C3 | 1.526 |
| C3-C4 | 1.527 |
| C4-C5 | 1.524 |
| C5-C6 | 1.524 |
| C6-C7 | 1.520 |
| C7-N8 | 1.462 |
| C7-C9 | 1.522 |
| C9-C3 | 1.527 |

| angle | value (degrees) |
| --- | --- |
| C1-C2-C3 | 114.3 |
| C2-C3-C4 | 110.7 |
| C2-C3-C9 | 112.3 |
| C4-C3-C9 | 109.7 |
| C3-C4-C5 | 112.1 |
| C4-C5-C6 | 110.9 |
| C5-C6-C7 | 111.0 |
| C6-C7-N8 | 109.5 |
| C6-C7-C9 | 110.5 |
| N8-C7-C9 | 109.2 |
| C7-C9-C3 | 112.2 |

CC[C@H]1CCC[C@H](OC)C1

| bond | length (Å) |
| --- | --- |
| C1-C2 | 1.523 |
| C2-C3 | 1.526 |
| C3-C4 | 1.527 |
| C4-C5 | 1.525 |
| C5-C6 | 1.525 |
| C6-C7 | 1.519 |
| C7-O8 | 1.422 |
| O8-C9 | 1.407 |
| C7-C10 | 1.527 |
| C10-C3 | 1.527 |

| angle | value (degrees) |
| --- | --- |
| C1-C2-C3 | 114.1 |
| C2-C3-C4 | 111.0 |
| C2-C3-C10 | 112.2 |
| C4-C3-C10 | 109.4 |
| C3-C4-C5 | 112.0 |
| C4-C5-C6 | 111.1 |
| C5-C6-C7 | 111.3 |
| C6-C7-O8 | 106.4 |
| C6-C7-C10 | 110.7 |
| O8-C7-C10 | 112.3 |
| C7-O8-C9 | 113.6 |
| C7-C10-C3 | 112.0 |

CC[C@H]1CCC[C@@H](OC)C1

| bond | length (Å) |
| --- | --- |
| C1-C2 | 1.523 |
| C2-C3 | 1.526 |
| C3-C4 | 1.526 |
| C4-C5 | 1.523 |
| C5-C6 | 1.525 |
| C6-C7 | 1.522 |
| C7-O8 | 1.418 |
| O8-C9 | 1.408 |
| C7-C10 | 1.517 |
| C10-C3 | 1.527 |

| angle | value (degrees) |
| --- | --- |
| C1-C2-C3 | 114.2 |
| C2-C3-C4 | 110.9 |
| C2-C3-C10 | 112.1 |
| C4-C3-C10 | 109.8 |
| C3-C4-C5 | 111.8 |
| C4-C5-C6 | 111.0 |
| C5-C6-C7 | 110.5 |
| C6-C7-O8 | 112.5 |
| C6-C7-C10 | 111.0 |
| O8-C7-C10 | 106.8 |
| C7-O8-C9 | 113.5 |
| C7-C10-C3 | 112.3 |

CC[C@H]1CCC[C@H](SC)C1

| bond | length (Å) |
| --- | --- |
| C1-C2 | 1.523 |
| C2-C3 | 1.526 |
| C3-C4 | 1.527 |
| C4-C5 | 1.525 |
| C5-C6 | 1.523 |
| C6-C7 | 1.528 |
| C7-S8 | 1.821 |
| S8-C9 | 1.800 |
| C7-C10 | 1.527 |
| C10-C3 | 1.528 |

| angle | value (degrees) |
| --- | --- |
| C1-C2-C3 | 114.2 |
| C2-C3-C4 | 112.6 |
| C2-C3-C10 | 109.9 |
| C4-C3-C10 | 109.7 |
| C3-C4-C5 | 111.7 |
| C4-C5-C6 | 111.3 |
| C5-C6-C7 | 112.0 |
| C6-C7-S8 | 113.2 |
| C6-C7-C10 | 110.4 |
| S8-C7-C10 | 108.7 |
| C7-S8-C9 | 99.5 |
| C7-C10-C3 | 113.4 |

CC[C@H]1CCC[C@@H](SC)C1

| bond | length (Å) |
| --- | --- |
| C1-C2 | 1.523 |
| C2-C3 | 1.526 |
| C3-C4 | 1.526 |
| C4-C5 | 1.523 |
| C5-C6 | 1.526 |
| C6-C7 | 1.523 |
| C7-S8 | 1.813 |
| S8-C9 | 1.801 |
| C7-C10 | 1.525 |
| C10-C3 | 1.529 |

| angle | value (degrees) |
| --- | --- |
| C1-C2-C3 | 114.2 |
| C2-C3-C4 | 110.9 |
| C2-C3-C10 | 112.1 |
| C4-C3-C10 | 110.1 |
| C3-C4-C5 | 112.0 |
| C4-C5-C6 | 111.0 |
| C5-C6-C7 | 110.6 |
| C6-C7-S8 | 113.1 |
| C6-C7-C10 | 110.9 |
| S8-C7-C10 | 107.8 |
| C7-S8-C9 | 100.3 |
| C7-C10-C3 | 111.8 |